# Computed bond dissociation enthalpy by substituent (gas phase, 298.15 K, machine-learned potential, ±0.03 eV)

| substituent | molecule | product | bond dissociation enthalpy (eV) |
| --- | --- | --- | --- |
| dimethylamino | CN(C)c1cccc(NC(=O)CS(C)(=O)=O)c1 | CN(C)c1[c]ccc(NC(=O)CS(C)(=O)=O)c1 + [H] | 4.860 |
| carbamoyl | CS(=O)(=O)CC(=O)Nc1cccc(C(N)=O)c1 | CS(=O)(=O)CC(=O)Nc1cc[c]c(C(N)=O)c1 + [H] | 4.861 |
| tert-butyl | CC(C)(C)c1cccc(NC(=O)CS(C)(=O)=O)c1 | CC(C)(C)c1[c]ccc(NC(=O)CS(C)(=O)=O)c1 + [H] | 4.862 |
| cyclopropyl | CS(=O)(=O)CC(=O)Nc1cccc(C2CC2)c1 | CS(=O)(=O)CC(=O)Nc1cc[c]c(C2CC2)c1 + [H] | 4.895 |
| acetyl | CC(=O)c1cccc(NC(=O)CS(C)(=O)=O)c1 | CC(=O)c1[c]ccc(NC(=O)CS(C)(=O)=O)c1 + [H] | 4.897 |
| aminomethyl | CS(=O)(=O)CC(=O)Nc1cccc(CN)c1 | CS(=O)(=O)CC(=O)Nc1cc[c]c(CN)c1 + [H] | 4.913 |
| ethyl | CCc1cccc(NC(=O)CS(C)(=O)=O)c1 | CCc1[c]ccc(NC(=O)CS(C)(=O)=O)c1 + [H] | 4.916 |
| H | CS(=O)(=O)CC(=O)Nc1ccccc1 | CS(=O)(=O)CC(=O)Nc1cc[c]cc1 + [H] | 4.922 |
| mercapto | CS(=O)(=O)CC(=O)Nc1cccc(S)c1 | CS(=O)(=O)CC(=O)Nc1cc[c]c(S)c1 + [H] | 4.940 |
| methoxy | COc1cccc(NC(=O)CS(C)(=O)=O)c1 | COc1[c]ccc(NC(=O)CS(C)(=O)=O)c1 + [H] | 4.943 |
| acetamido | CC(=O)Nc1cccc(NC(=O)CS(C)(=O)=O)c1 | CC(=O)Nc1[c]ccc(NC(=O)CS(C)(=O)=O)c1 + [H] | 4.946 |
| methylthio | CSc1cccc(NC(=O)CS(C)(=O)=O)c1 | CSc1[c]ccc(NC(=O)CS(C)(=O)=O)c1 + [H] | 4.948 |
| formyl | CS(=O)(=O)CC(=O)Nc1cccc(C=O)c1 | CS(=O)(=O)CC(=O)Nc1cc[c]c(C=O)c1 + [H] | 4.954 |
| hydroxy | CS(=O)(=O)CC(=O)Nc1cccc(O)c1 | CS(=O)(=O)CC(=O)Nc1cc[c]c(O)c1 + [H] | 4.976 |
| trifluoromethyl | CS(=O)(=O)CC(=O)Nc1cccc(C(F)(F)F)c1 | CS(=O)(=O)CC(=O)Nc1cc[c]c(C(F)(F)F)c1 + [H] | 4.985 |
| methylsulfonyl | CS(=O)(=O)CC(=O)Nc1cccc(S(C)(=O)=O)c1 | CS(=O)(=O)CC(=O)Nc1cc[c]c(S(C)(=O)=O)c1 + [H] | 4.995 |
| chloro | CS(=O)(=O)CC(=O)Nc1cccc(Cl)c1 | CS(=O)(=O)CC(=O)Nc1cc[c]c(Cl)c1 + [H] | 4.999 |
| cyano | CS(=O)(=O)CC(=O)Nc1cccc(C#N)c1 | CS(=O)(=O)CC(=O)Nc1cc[c]c(C#N)c1 + [H] | 5.002 |
| fluoro | CS(=O)(=O)CC(=O)Nc1cccc(F)c1 | CS(=O)(=O)CC(=O)Nc1cc[c]c(F)c1 + [H] | 5.031 |
| nitro | CS(=O)(=O)CC(=O)Nc1cccc([N+](=O)[O-])c1 | CS(=O)(=O)CC(=O)Nc1cc[c]c([N+](=O)[O-])c1 + [H] | 5.044 |